**Effects of one substituent (computed, gas phase, 298.15 K, ±0.03 eV)**

Addition of methanol to the carbonyl group with CO:

{"substituent": "methylsulfonyl", "molecule": "C[Si](C)(C)CC(=O)C(O)S(C)(=O)=O", "product": "COC(O)(C[Si](C)(C)C)C(O)S(C)(=O)=O", "reaction_enthalpy_ev": -0.242}
{"substituent": "H", "molecule": "C[Si](C)(C)CC(=O)CO", "product": "COC(O)(CO)C[Si](C)(C)C", "reaction_enthalpy_ev": -0.188}
{"substituent": "4-fluorophenyl", "molecule": "C[Si](C)(C)CC(=O)C(O)c1ccc(F)cc1", "product": "COC(O)(C[Si](C)(C)C)C(O)c1ccc(F)cc1", "reaction_enthalpy_ev": -0.179}
{"substituent": "carboxy", "molecule": "C[Si](C)(C)CC(=O)C(O)C(=O)O", "product": "COC(O)(C[Si](C)(C)C)C(O)C(=O)O", "reaction_enthalpy_ev": -0.178}
{"substituent": "4-cyanophenyl", "molecule": "C[Si](C)(C)CC(=O)C(O)c1ccc(C#N)cc1", "product": "COC(O)(C[Si](C)(C)C)C(O)c1ccc(C#N)cc1", "reaction_enthalpy_ev": -0.160}
{"substituent": "4-methoxyphenyl", "molecule": "COc1ccc(C(O)C(=O)C[Si](C)(C)C)cc1", "product": "COc1ccc(C(O)C(O)(C[Si](C)(C)C)OC)cc1", "reaction_enthalpy_ev": -0.156}

Bond dissociation enthalpy:

{"substituent": "trimethylsilyl", "molecule": "CCCC(C(=O)O)[Si](C)(C)C", "product": "CCCC(C([O])=O)[Si](C)(C)C + [H]", "bond_dissociation_enthalpy_ev": 4.707}
{"substituent": "isopropyl", "molecule": "CCCC(C(=O)O)C(C)C", "product": "CCCC(C([O])=O)C(C)C + [H]", "bond_dissociation_enthalpy_ev": 4.719}
{"substituent": "methyl", "molecule": "CCCC(C)C(=O)O", "product": "CCCC(C)C([O])=O + [H]", "bond_dissociation_enthalpy_ev": 4.737}
{"substituent": "H", "molecule": "CCCCC(=O)O", "product": "CCCCC([O])=O + [H]", "bond_dissociation_enthalpy_ev": 4.747}
{"substituent": "4-cyanophenyl", "molecule": "CCCC(C(=O)O)c1ccc(C#N)cc1", "product": "CCCC(C([O])=O)c1ccc(C#N)cc1 + [H]", "bond_dissociation_enthalpy_ev": 4.780}
{"substituent": "hydroxy", "molecule": "CCCC(O)C(=O)O", "product": "CCCC(O)C([O])=O + [H]", "bond_dissociation_enthalpy_ev": 4.844}